## Geometry, computed (gas phase, Å, at the energy minimum)

24
C9H10O5
O -0.569 -3.273 -1.613
O -0.000 -1.116 -1.531
H 0.357 -1.346 1.098
O -1.597 -0.784 0.653
H 2.781 1.619 2.254
C -0.806 -2.191 -1.177
C 2.036 1.673 1.481
H 2.899 0.543 -0.271
H -0.419 -0.174 2.176
C -0.579 -1.076 1.595
C -1.891 -1.885 -0.156
H -0.108 2.088 -2.190
C -0.609 0.070 -1.848
O -1.754 0.149 -2.181
C 0.388 1.200 -1.807
O 0.153 2.179 0.395
H -2.032 -2.800 0.426
C 2.099 1.116 0.164
H -0.886 -1.891 2.254
H 0.353 2.870 2.334
C 0.840 2.304 1.562
C 0.937 1.453 -0.449
H -2.805 -1.663 -0.702
H 1.213 0.938 -2.469
SMILES: COCC(=O)OC(=O)Cc1ccco1

28
C9H14O5
O 2.829 1.647 0.926
C -3.841 -1.171 0.281
C 1.532 0.274 -0.554
H -4.682 -1.152 0.973
C -2.903 0.965 1.363
C -0.579 1.656 0.857
H 4.073 -2.581 -1.698
C 2.820 -0.414 -0.951
O 0.668 1.528 1.388
O -1.557 -0.942 0.917
H 0.768 -0.452 -0.276
H -3.692 0.941 2.117
H 3.215 -1.004 -0.116
O -0.793 1.869 -0.303
H 3.380 -2.548 -3.335
C -1.634 1.576 1.925
H -4.159 -0.663 -0.630
C -2.662 -0.443 0.863
O 2.526 -1.248 -2.047
H -1.824 2.592 2.276
C 1.769 1.219 0.587
H -3.284 1.558 0.529
C 3.673 -1.936 -2.487
H 4.457 -1.239 -2.798
H 1.135 0.841 -1.395
H -1.250 0.998 2.761
H 3.581 0.325 -1.220
H -3.567 -2.195 0.049
SMILES: COCCC(=O)OC(=O)CCC(C)=O